## Computed reaction enthalpies from bond strengths (isolated molecules, 298.15 K, bond dissociation enthalpies in kJ/mol, from a machine-learned potential, ±2 kJ/mol)

CC(C)(C)CC(=O)OCc1ccccc1 + O -> CO + CC(C)CC(=O)OCc1ccccc1
Broken: C-C in CC(C)(C)CC(=O)OCc1ccccc1 363.7, O-H in O 496.4
Formed: C-O in CO 384.1, C-H in CC(C)CC(=O)OCc1ccccc1 404.5
ΔH = 860.1 - 788.6 = 71.5 kJ/mol

CC(=O)NC=CC=[N+]=[N-] + [H][H] -> C=CNC(C)=O + C=[N+]=[N-]
Broken: C-C in CC(=O)NC=CC=[N+]=[N-] 428.4, H-H in [H][H] 435.4
Formed: C-H in C=CNC(C)=O 471.2, C-H in C=[N+]=[N-] 411.5
ΔH = 863.8 - 882.7 = -18.9 kJ/mol